## Computed bond lengths and angles (isolated molecules, atoms numbered as in the SMILES, hydrogens last)

### CO[C@H](CO)CCCN

bond	length (Å)
C1-O2	1.412
O2-C3	1.423
C3-C4	1.513
C4-O5	1.413
C3-C6	1.523
C6-C7	1.525
C7-C8	1.521
C8-N9	1.465

angle	value (degrees)
C1-O2-C3	113.5
O2-C3-C4	104.8
O2-C3-C6	112.7
C4-C3-C6	113.4
C3-C4-O5	111.3
C3-C6-C7	114.3
C6-C7-C8	111.9
C7-C8-N9	109.8

### CO[C@H](CO)CCc1ccccc1

bond	length (Å)
C1-O2	1.414
O2-C3	1.428
C3-C4	1.516
C4-O5	1.412
C3-C6	1.518
C6-C7	1.528
C7-C8	1.503
C8:C9	1.395
C9:C10	1.390
C10:C11	1.391
C11:C12	1.390
C12:C13	1.391
C13:C8	1.394

angle	value (degrees)
C1-O2-C3	113.9
O2-C3-C4	106.7
O2-C3-C6	110.9
C4-C3-C6	111.4
C3-C4-O5	111.5
C3-C6-C7	113.7
C6-C7-C8	111.6
C7-C8-C9	120.6
C7-C8-C13	120.9
C9-C8-C13	118.5
C8-C9-C10	120.8
C9-C10-C11	120.1
C10-C11-C12	119.6
C11-C12-C13	120.1

### COC[C@H](CCF)C(C)C

bond	length (Å)
C1-O2	1.407
O2-C3	1.415
C3-C4	1.522
C4-C5	1.529
C5-C6	1.508
C6-F7	1.395
C4-C8	1.539
C8-C9	1.525
C8-C10	1.526

angle	value (degrees)
C1-O2-C3	111.2
O2-C3-C4	110.3
C3-C4-C5	111.3
C3-C4-C8	114.5
C5-C4-C8	111.4
C4-C5-C6	113.9
C5-C6-F7	110.2
C4-C8-C9	111.5
C4-C8-C10	114.2
C9-C8-C10	110.0

### COC[C@H](CO)CCN

bond	length (Å)
C1-O2	1.407
O2-C3	1.414
C3-C4	1.516
C4-C5	1.528
C5-O6	1.410
C4-C7	1.535
C7-C8	1.522
C8-N9	1.470

angle	value (degrees)
C1-O2-C3	111.3
O2-C3-C4	109.1
C3-C4-C5	109.9
C3-C4-C7	112.5
C5-C4-C7	115.5
C4-C5-O6	114.6
C4-C7-C8	117.9
C7-C8-N9	111.8

### COCC[C@H](CC1CC1)NC(C)=O

bond	length (Å)
C1-O2	1.410
O2-C3	1.420
C3-C4	1.516
C4-C5	1.524
C5-C6	1.531
C6-C7	1.506
C7-C8	1.501
C8-C9	1.505
C5-N10	1.457
N10-C11	1.357
C11-C12	1.510
C11=O13	1.221
C9-C7	1.504

angle	value (degrees)
C1-O2-C3	111.6
O2-C3-C4	108.8
C3-C4-C5	114.5
C4-C5-C6	112.5
C4-C5-N10	109.6
C6-C5-N10	111.1
C5-C6-C7	114.3
C6-C7-C8	118.9
C6-C7-C9	120.3
C8-C7-C9	60.1
C7-C8-C9	60.0
C8-C9-C7	59.8
C5-N10-C11	120.9
N10-C11-C12	115.6